Deprotonation enthalpies (computed, isolated molecules, 298.15 K, from a machine-learned potential, ±0.03 eV)

CS(=O)(=O)c1cccc(C(=O)O)c1[N+](=O)[O-]

ion formed: atom; deprotonation enthalpy (eV)
- CS(=O)(=O)c1cccc(C(=O)[O-])c1[N+](=O)[O-]: O; 14.020
- [CH2-]S(=O)(=O)c1cccc(C(=O)O)c1[N+](=O)[O-]: C; 15.207

CS(=O)(=O)c1cccc(CN)c1C#N

- [CH2-]S(=O)(=O)c1cccc(CN)c1C#N: C; 15.367
- CS(=O)(=O)c1cccc(C[NH-])c1C#N: N; 16.149

CS(=O)(=O)c1cccc(CN)c1C=O

- [CH2-]S(=O)(=O)c1cccc(CN)c1C=O: C; 15.359

CS(=O)(=O)c1cccc(Cl)c1F

- [CH2-]S(=O)(=O)c1cccc(Cl)c1F: C; 15.475